# Computed enthalpies of homolysis (isolated molecules, 298.15 K, machine-learned potential, ±2 kJ/mol)

## C#Cc1cc(SC)n[nH]1

bond	radicals formed	enthalpy of homolysis (kJ/mol)
C-C	[C]#C + CSc1c[c][nH]n1	611
C-H	[C]#Cc1cc(SC)n[nH]1 + [H]	538
C-H	C#Cc1[c]c(SC)n[nH]1 + [H]	510
N-H	C#CC1=CC(SC)=N[N]1 + [H]	401
C-H	C#Cc1cc(S[CH2])n[nH]1 + [H]	397
C-S	C#Cc1c[c]n[nH]1 + C[S]	383
C-S	C#Cc1cc([S])n[nH]1 + [CH3]	288

## CC(C)(C)c1cccc(C(=O)OCC(=O)O)c1

bond	radicals formed	enthalpy of homolysis (kJ/mol)
C-H	CC(C)(C)c1cc[c]c(C(=O)OCC(=O)O)c1 + [H]	477
C-H	CC(C)(C)c1c[c]cc(C(=O)OCC(=O)O)c1 + [H]	471
C-H	CC(C)(C)c1[c]c(C(=O)OCC(=O)O)ccc1 + [H]	470
C-H	CC(C)(C)c1[c]ccc(C(=O)OCC(=O)O)c1 + [H]	466
O-H	CC(C)(C)c1cccc(C(=O)OCC([O])=O)c1 + [H]	465
C-C	CC(C)(C)c1c[c]ccc1 + O=[C]OCC(=O)O	458
C-O	CC(C)(C)c1cccc(C(=O)OC[C]=O)c1 + [OH]	456
C-H	[CH2]C(C)(C)c1cccc(C(=O)OCC(=O)O)c1 + [H]	429
C-O	CC(C)(C)c1cccc([C]=O)c1 + [O]CC(=O)O	423
C-C	C[C](C)C + O=C(O)COC(=O)c1c[c]ccc1	414
C-H	CC(C)(C)c1cccc(C(=O)O[CH]C(=O)O)c1 + [H]	384
C-C	[CH2]OC(=O)c1cccc(C(C)(C)C)c1 + O=[C]O	373
C-O	CC(C)(C)c1cccc(C([O])=O)c1 + [CH2]C(=O)O	344
C-C	[CH3] + C[C](C)c1cccc(C(=O)OCC(=O)O)c1	319

## CSN1CCC(S(C)(=O)=O)C1

bond	radicals formed	enthalpy of homolysis (kJ/mol)
C-H	[CH2]S(=O)(=O)C1CCN(SC)C1 + [H]	438
C-H	CSN1CC[C](S(C)(=O)=O)C1 + [H]	409
C-H	CSN1C[CH]C(S(C)(=O)=O)C1 + [H]	405
C-H	[CH2]SN1CCC(S(C)(=O)=O)C1 + [H]	394
C-H	CSN1[CH]CC(S(C)(=O)=O)C1 + [H]	383
C-H	CSN1[CH]C(S(C)(=O)=O)CC1 + [H]	380
C-S	CSN1CCC([S](=O)=O)C1 + [CH3]	301
C-S	CSN1C[CH]CC1 + C[S](=O)=O	296
N-S	C[S] + CS(=O)(=O)C1CC[N]C1	251
C-S	[CH3] + CS(=O)(=O)C1CCN([S])C1	245